Enthalpies of homolysis, calculated (isolated molecules, 298.15 K, ±0.5 kcal/mol)

C=CC1CCOC1:

bond: radicals formed, enthalpy of homolysis (kcal/mol)
C-H: [CH]=CC1CCOC1 + [H], 111.3
C-H: C=[C]C1CCOC1 + [H], 108.4
C-H: C=CC1[CH]COC1 + [H], 98.6
C-C: [CH]=C + [CH]1CCOC1, 98.6
C-H: C=CC1C[CH]OC1 + [H], 93.4
C-H: C=CC1[CH]OCC1 + [H], 93.3
C-H: C=C[C]1CCOC1 + [H], 82.9

C=CCC(C=O)CSC:

C-H: [CH]=CCC(C=O)CSC + [H], 111.0
C-H: C=[C]CC(C=O)CSC + [H], 107.9
C-C: [CH]=C + [CH2]C(C=O)CSC, 100.4
C-H: [CH2]SCC(C=O)CC=C + [H], 93.4
C-H: C=CCC([CH]SC)C=O + [H], 91.2
C-H: C=CCC([C]=O)CSC + [H], 89.2
C-H: C=C[CH]C(C=O)CSC + [H], 86.5
C-H: C=CC[C](C=O)CSC + [H], 84.4
C-C: C=CC[CH]CSC + [CH]=O, 80.2
C-S: C=CCC(C=O)C[S] + [CH3], 72.7
C-S: [CH2]C(C=O)CC=C + C[S], 72.5
C-C: C=CC[CH]C=O + [CH2]SC, 71.4
C-C: [CH2]C=C + CSC[CH]C=O, 64.4

CN(C)CC(O)CF:

C-F: [CH2]C(O)CN(C)C + [F], 112.9
O-H: CN(C)CC([O])CF + [H], 106.8
C-H: CN(C)CC(O)[CH]F + [H], 100.8
C-O: CN(C)C[CH]CF + [OH], 97.7
C-H: [CH2]N(C)CC(O)CF + [H], 93.7
C-H: CN(C)C[C](O)CF + [H], 93.4
C-H: CN(C)[CH]C(O)CF + [H], 93.4
C-C: CN(C)C[CH]O + [CH2]F, 86.8
C-N: C[N]C + [CH2]C(O)CF, 81.0
C-C: [CH2]N(C)C + O[CH]CF, 79.5
C-N: [CH3] + C[N]CC(O)CF, 78.8

CC(S)CCCN:

C-H: [CH2]C(S)CCCN + [H], 101.1
N-H: CC(S)CCC[NH] + [H], 99.2
C-H: CC(S)C[CH]CN + [H], 98.7
C-H: CC(S)[CH]CCN + [H], 97.7
C-H: C[C](S)CCCN + [H], 92.8
C-H: CC(S)CC[CH]N + [H], 91.0
C-C: [CH2]C(C)S + [CH2]CN, 88.4
S-H: CC([S])CCCN + [H], 87.4
C-N: [CH2]CCC(C)S + [NH2], 85.3
C-C: [CH3] + NCCC[CH]S, 84.0
C-C: C[CH]S + [CH2]CCN, 83.2
C-C: [CH2]CC(C)S + [CH2]N, 81.9
C-S: C[CH]CCCN + [SH], 74.2

OB(O)n1cccc1:

B-O: [OH] + O[B]n1cccc1, 147.7
C-H: OB(O)n1c[c]cc1 + [H], 119.2
O-H: [O]B(O)n1cccc1 + [H], 118.2
C-H: OB(O)n1[c]ccc1 + [H], 118.0
B-N: O[B]O + C1=C[N]C=C1, 115.9

CC(=O)CCC(C)F:

C-F: C[CH]CCC(C)=O + [F], 116.5
C-H: [CH2]C(F)CCC(C)=O + [H], 103.3
C-H: CC(=O)C[CH]C(C)F + [H], 101.3
C-H: C[C](F)CCC(C)=O + [H], 98.9
C-H: [CH2]C(=O)CCC(C)F + [H], 96.5
C-C: CC(=O)CC[CH]F + [CH3], 93.0
C-H: CC(=O)[CH]CC(C)F + [H], 92.7
C-C: [CH2]CC(C)=O + C[CH]F, 92.3
C-C: [CH2]C(C)=O + [CH2]C(C)F, 86.4
C-C: [CH3] + CC(F)CC[C]=O, 85.2
C-C: C[C]=O + [CH2]CC(C)F, 84.8

CN(C)C(=O)CCN:

N-H: CN(C)C(=O)CC[NH] + [H], 101.2
C-H: CN(C)C(=O)[CH]CN + [H], 96.2
C-H: CN(C)C(=O)C[CH]N + [H], 92.5
C-H: [CH2]N(C)C(=O)CCN + [H], 91.9
C-N: C[N]C + NCC[C]=O, 91.2
C-N: [CH3] + C[N]C(=O)CCN, 88.9
C-N: [CH2]CC(=O)N(C)C + [NH2], 87.6
C-C: CN(C)[C]=O + [CH2]CN, 87.1
C-C: [CH2]C(=O)N(C)C + [CH2]N, 81.3

C=CC1CC1CO:

C-H: [CH]=CC1CC1CO + [H], 111.6
C-C: [CH]=C + OCC1[CH]C1, 110.3
C-H: C=CC1[CH]C1CO + [H], 109.3
O-H: C=CC1CC1C[O] + [H], 106.7
C-H: C=[C]C1CC1CO + [H], 106.7
C-H: C=CC1C[C]1CO + [H], 106.4
C-H: C=C[C]1CC1CO + [H], 95.6
C-C: C=CC1[CH]C1 + [CH2]O, 95.4
C-H: C=CC1CC1[CH]O + [H], 94.8
C-O: [CH2]C1CC1C=C + [OH], 91.0